Reaction enthalpies from bond strengths, calculated (gas phase, 298.15 K, bond dissociation enthalpies in kJ/mol, machine-learned potential, ±1.8 kJ/mol)

O=[N+]([O-])CCCCl + [H][H] → CCC[N+](=O)[O-] + Cl
Broken: C-Cl in O=[N+]([O-])CCCCl 355, H-H in [H][H] 435
Formed: C-H in CCC[N+](=O)[O-] 427, Cl-H in Cl 431
ΔH = 790 - 858 = -68 kJ/mol